Computed enthalpies of homolysis (isolated molecules, 298.15 K, ±2 kJ/mol)

**CC(=O)C=CC=CN**

bond: radicals formed | enthalpy of homolysis (kJ/mol)
- C-C: [CH3] (methyl radical) + NC=CC=C[C]=O | 347.4
- C-C: C[C]=O (acetyl radical) + [CH]=CC=CN | 414.8
- C-C: [CH]=CC(C)=O + [CH]=CN | 503.6
- C-N: [CH]=CC=CC(C)=O + [NH2] (amino radical) | 443.6
- C-H: [CH2]C(=O)C=CC=CN + [H] (hydrogen atom) | 401.3
- C-H: CC(=O)[C]=CC=CN + [H] (hydrogen atom) | 467.2
- C-H: CC(=O)C=[C]C=CN + [H] (hydrogen atom) | 416.7
- C-H: CC(=O)C=C[C]=CN + [H] (hydrogen atom) | 437.6
- C-H: CC(=O)C=CC=[C]N + [H] (hydrogen atom) | 451.8
- N-H: CC(=O)C=CC=C[NH] + [H] (hydrogen atom) | 343.1

**CC(=O)NC=CC=CN**

- C-C: [CH3] (methyl radical) + NC=CC=CN[C]=O | 380.5
- C-N: C[C]=O (acetyl radical) + [NH]C=CC=CN | 309.7
- C-N: CC([NH])=O + [CH]=CC=CN | 470.3
- C-C: [CH]=CNC(C)=O + [CH]=CN | 505.7
- C-N: [CH]=CC=CNC(C)=O + [NH2] (amino radical) | 437.6
- C-H: [CH2]C(=O)NC=CC=CN + [H] (hydrogen atom) | 417.7
- N-H: CC(=O)[N]C=CC=CN + [H] (hydrogen atom) | 356.8
- C-H: CC(=O)N[C]=CC=CN + [H] (hydrogen atom) | 472.3
- C-H: CC(=O)NC=[C]C=CN + [H] (hydrogen atom) | 426.5
- C-H: CC(=O)NC=C[C]=CN + [H] (hydrogen atom) | 434.3
- C-H: CC(=O)NC=CC=[C]N + [H] (hydrogen atom) | 455.9
- N-H: CC(=O)NC=CC=C[NH] + [H] (hydrogen atom) | 337.5

**CC(=O)NC=CC=CN(C)C**

- C-C: [CH3] (methyl radical) + CN(C)C=CC=CN[C]=O | 371.2
- C-N: C[C]=O (acetyl radical) + CN(C)C=CC=C[NH] | 303.6
- C-N: CC([NH])=O + [CH]=CC=CN(C)C | 462.1
- C-C: [CH]=CNC(C)=O + [CH]=CN(C)C | 497.1
- C-N: [CH]=CC=CNC(C)=O + C[N]C | 403.2
- C-N: C[N]C=CC=CNC(C)=O + [CH3] (methyl radical) | 249.9
- C-H: [CH2]C(=O)NC=CC=CN(C)C + [H] (hydrogen atom) | 408.7
- N-H: CC(=O)[N]C=CC=CN(C)C + [H] (hydrogen atom) | 346.7
- C-H: CC(=O)N[C]=CC=CN(C)C + [H] (hydrogen atom) | 455.5
- C-H: CC(=O)NC=[C]C=CN(C)C + [H] (hydrogen atom) | 430.1
- C-H: CC(=O)NC=C[C]=CN(C)C + [H] (hydrogen atom) | 423.1
- C-H: CC(=O)NC=CC=[C]N(C)C + [H] (hydrogen atom) | 444.8
- C-H: [CH2]N(C)C=CC=CNC(C)=O + [H] (hydrogen atom) | 377.9

**CC(=O)OC=CC=CC#N**

- C-C: [CH3] (methyl radical) + N#CC=CC=CO[C]=O | 400.4
- C-O: C[C]=O (acetyl radical) + N#CC=CC=C[O] | 284.2
- C-O: CC([O])=O + [CH]=CC=CC#N | 425.5
- C-C: [CH]=COC(C)=O + [CH]=CC#N | 515.1
- C-C: [CH]=CC=COC(C)=O + [C]#N | 562.6
- C-H: [CH2]C(=O)OC=CC=CC#N + [H] (hydrogen atom) | 410.8
- C-H: CC(=O)O[C]=CC=CC#N + [H] (hydrogen atom) | 477.0
- C-H: CC(=O)OC=[C]C=CC#N + [H] (hydrogen atom) | 436.9
- C-H: CC(=O)OC=C[C]=CC#N + [H] (hydrogen atom) | 439.1
- C-H: CC(=O)OC=CC=[C]C#N + [H] (hydrogen atom) | 451.9

**CC(=O)OC=CC=CC=O**

- C-C: [CH3] (methyl radical) + O=[C]OC=CC=CC=O | 405.2
- C-O: C[C]=O (acetyl radical) + [O]C=CC=CC=O | 282.6
- C-O: CC([O])=O + [CH]=CC=CC=O | 425.5
- C-C: [CH]=COC(C)=O + [CH]=CC=O | 507.6
- C-C: [CH]=CC=COC(C)=O + [CH]=O (formyl radical) | 415.9
- C-H: [CH2]C(=O)OC=CC=CC=O + [H] (hydrogen atom) | 410.8
- C-H: CC(=O)O[C]=CC=CC=O + [H] (hydrogen atom) | 475.7
- C-H: CC(=O)OC=[C]C=CC=O + [H] (hydrogen atom) | 435.1
- C-H: CC(=O)OC=C[C]=CC=O + [H] (hydrogen atom) | 433.1
- C-H: CC(=O)OC=CC=[C]C=O + [H] (hydrogen atom) | 475.1
- C-H: CC(=O)OC=CC=C[C]=O + [H] (hydrogen atom) | 377.9

**CC(=O)OC=CC=CCl**

- C-C: [CH3] (methyl radical) + O=[C]OC=CC=CCl | 399.9
- C-O: C[C]=O (acetyl radical) + [O]C=CC=CCl | 279.1
- C-O: CC([O])=O + [CH]=CC=CCl | 426.6
- C-C: [CH]=COC(C)=O + [CH]=CCl | 504.2
- C-Cl: [CH]=CC=COC(C)=O + [Cl] (chlorine atom) | 403.9
- C-H: [CH2]C(=O)OC=CC=CCl + [H] (hydrogen atom) | 411.6
- C-H: CC(=O)O[C]=CC=CCl + [H] (hydrogen atom) | 478.4
- C-H: CC(=O)OC=[C]C=CCl + [H] (hydrogen atom) | 441.2
- C-H: CC(=O)OC=C[C]=CCl + [H] (hydrogen atom) | 432.4
- C-H: CC(=O)OC=CC=[C]Cl + [H] (hydrogen atom) | 459.5

**CC(=O)OC=CC=CN**

- C-C: [CH3] (methyl radical) + NC=CC=CO[C]=O | 399.7
- C-O: C[C]=O (acetyl radical) + NC=CC=C[O] | 260.1
- C-O: CC([O])=O + [CH]=CC=CN | 423.3
- C-C: [CH]=COC(C)=O + [CH]=CN | 505.7
- C-N: [CH]=CC=COC(C)=O + [NH2] (amino radical) | 433.9
- C-H: [CH2]C(=O)OC=CC=CN + [H] (hydrogen atom) | 411.7
- C-H: CC(=O)O[C]=CC=CN + [H] (hydrogen atom) | 469.0
- C-H: CC(=O)OC=[C]C=CN + [H] (hydrogen atom) | 423.2
- C-H: CC(=O)OC=C[C]=CN + [H] (hydrogen atom) | 439.2
- C-H: CC(=O)OC=CC=[C]N + [H] (hydrogen atom) | 451.0
- N-H: CC(=O)OC=CC=C[NH] + [H] (hydrogen atom) | 337.6

**CC(C)(C)C=CC=CB(O)O**

- C-C: [CH3] (methyl radical) + C[C](C)C=CC=CB(O)O | 280.0
- C-C: C[C](C)C (tert-butyl radical) + [CH]=CC=CB(O)O | 415.7
- C-C: [CH]=CC(C)(C)C + [CH]=CB(O)O | 479.4
- C-B: [CH]=CC=CC(C)(C)C + O[B]O | 491.1
- B-O: CC(C)(C)C=CC=C[B]O + [OH] (hydroxyl radical) | 623.6
- C-H: [CH2]C(C)(C)C=CC=CB(O)O + [H] (hydrogen atom) | 427.7
- C-H: CC(C)(C)[C]=CC=CB(O)O + [H] (hydrogen atom) | 455.5
- C-H: CC(C)(C)C=[C]C=CB(O)O + [H] (hydrogen atom) | 409.2
- C-H: CC(C)(C)C=C[C]=CB(O)O + [H] (hydrogen atom) | 418.1
- C-H: CC(C)(C)C=CC=[C]B(O)O + [H] (hydrogen atom) | 442.7
- O-H: CC(C)(C)C=CC=CB([O])O + [H] (hydrogen atom) | 480.6